**Calculated reaction thermochemistry (gas phase, 298.15 K, machine-learned potential, ±0.04 eV)**

| reaction | type | reaction enthalpy (eV) |
| --- | --- | --- |
| NC(=O)c1cc(N)cc(O)n1 + nitric acid, O[N+](=O)[O-] = NC(=O)c1cc(N)c([N+](=O)[O-])c(O)n1 + water, O | nitration of the aromatic ring with nitric acid | -1.296 |
| NC(=O)c1cc(N)cc(O)n1 + water, O = ammonia, N + Nc1cc(O)nc(C(=O)O)c1 | hydrolysis of the C(=O)-N bond | 0.147 |
| NC(=O)c1cc(N)cc(O)n1 + nitric acid, O[N+](=O)[O-] = NC(=O)c1nc(O)cc(N)c1[N+](=O)[O-] + water, O | nitration of the aromatic ring with nitric acid | -0.938 |
| CCCCC(C)CN + chlorine, ClCl = CCC(Cl)CC(C)CN + hydrogen chloride, Cl | chlorination of a saturated carbon | -1.393 |
| CCCCC(C)CN + methane, C = hexane, CCCCCC + ethylamine, CCN | exchange of groups with methane | 0.157 |
| CCCCC(C)CN + methane, C = CCCCC(C)C + methylamine, CN | exchange of groups with methane | 0.181 |
| CCCCC(C)CN + chlorine, ClCl = CCCCC(C)C(N)Cl + hydrogen chloride, Cl | chlorination of a saturated carbon | -1.582 |
| OCCOc1nnsn1 + methane, C = CCOc1nnsn1 + methanol, CO | exchange of groups with methane | 0.236 |
| OCCOc1nnsn1 + chlorine, ClCl = OCC(Cl)Oc1nnsn1 + hydrogen chloride, Cl | chlorination of a saturated carbon | -1.297 |
| OCCOc1nnsn1 + methane, C = ethanol, CCO + COc1nnsn1 | exchange of groups with methane | 0.252 |
| OCCOc1nnsn1 = O=CCOc1nnsn1 + hydrogen, [H][H] | loss of hydrogen from the alcohol | 0.929 |
| CS(=O)(=O)C1CCCCC1c1ccccc1 + chlorine, ClCl = CS(=O)(=O)C1CCCCC1c1cccc(Cl)c1 + hydrogen chloride, Cl | chlorination of the aromatic ring | -1.280 |
| CS(=O)(=O)C1CCCCC1c1ccccc1 + chlorine, ClCl = CS(=O)(=O)C1CCCCC1c1ccccc1Cl + hydrogen chloride, Cl | chlorination of the aromatic ring | -1.231 |
| CS(=O)(=O)C1CCCCC1c1ccccc1 + nitric acid, O[N+](=O)[O-] = CS(=O)(=O)C1CCCCC1c1ccc([N+](=O)[O-])cc1 + water, O | nitration of the aromatic ring with nitric acid | -1.304 |
| CS(=O)(=O)C1CCCCC1c1ccccc1 + chlorine, ClCl = CS(=O)(=O)C1CCCCC1(Cl)c1ccccc1 + hydrogen chloride, Cl | chlorination of a saturated carbon | -1.057 |
| OCc1ccc2ccc(-c3ccccc3)cc2n1 + chlorine, ClCl = OC(Cl)c1ccc2ccc(-c3ccccc3)cc2n1 + hydrogen chloride, Cl | chlorination of a saturated carbon | -1.442 |
| OCc1ccc2ccc(-c3ccccc3)cc2n1 + nitric acid, O[N+](=O)[O-] = O=[N+]([O-])c1cc2ccc(-c3ccccc3)cc2nc1CO + water, O | nitration of the aromatic ring with nitric acid | -1.137 |
| OCc1ccc2ccc(-c3ccccc3)cc2n1 + chlorine, ClCl = OCc1ccc2ccc(-c3ccccc3Cl)cc2n1 + hydrogen chloride, Cl | chlorination of the aromatic ring | -1.204 |
| OCc1ccc2ccc(-c3ccccc3)cc2n1 + chlorine, ClCl = OCc1ccc2ccc(-c3ccc(Cl)cc3)cc2n1 + hydrogen chloride, Cl | chlorination of the aromatic ring | -1.270 |
| CC(CCC(F)(F)F)Cc1ccccc1 + chlorine, ClCl = CC(Cc1ccccc1)C(Cl)CC(F)(F)F + hydrogen chloride, Cl | chlorination of a saturated carbon | -1.285 |
| CC(CCC(F)(F)F)Cc1ccccc1 + nitric acid, O[N+](=O)[O-] = CC(CCC(F)(F)F)Cc1ccc([N+](=O)[O-])cc1 + water, O | nitration of the aromatic ring with nitric acid | -1.329 |
| CC(CCC(F)(F)F)Cc1ccccc1 + nitric acid, O[N+](=O)[O-] = CC(CCC(F)(F)F)Cc1cccc([N+](=O)[O-])c1 + water, O | nitration of the aromatic ring with nitric acid | -1.332 |
| CC(CCC(F)(F)F)Cc1ccccc1 + methane, C = CCCC(F)(F)F + CCCc1ccccc1 | exchange of groups with methane | 0.181 |